# Reaction enthalpies from bond strengths, calculated (isolated molecules, 298.15 K, bond dissociation enthalpies in kcal/mol, from a machine-learned potential, ±0.6 kcal/mol)

CS(=O)(=O)c1ccncc1Cc1ccccc1 + hydrogen fluoride (F) → fluorobenzene (Fc1ccccc1) + Cc1cnccc1S(C)(=O)=O; broken C-C in CS(=O)(=O)c1ccncc1Cc1ccccc1 92.5, F-H in hydrogen fluoride (F) 136.3; formed C-F in fluorobenzene (Fc1ccccc1) 126.6, C-H in Cc1cnccc1S(C)(=O)=O 89.6; ΔH 228.8 - 216.2 = 12.6 kcal/mol

O=C(CO)CCCO + hydrogen chloride (Cl) → O=C(CO)CC(Cl)CO + hydrogen ([H][H]); broken C-H in O=C(CO)CCCO 100.3, Cl-H in hydrogen chloride (Cl) 103.0; formed C-Cl in O=C(CO)CC(Cl)CO 84.9, H-H in hydrogen ([H][H]) 104.1; ΔH 203.3 - 189.0 = 14.3 kcal/mol